Reaction enthalpies from bond strengths (calculated, gas phase, 298.15 K, bond dissociation enthalpies in kJ/mol, ±2 kJ/mol):

CN=CC1CC1 + F → CF + N=CC1CC1; broken C-N in CN=CC1CC1 314.2, F-H in F 570.3; formed C-F in CF 461.5, N-H in N=CC1CC1 379.6; ΔH 884.5 - 841.1 = 43.4 kJ/mol

O=C1CCC(Cl)CC1C(F)(F)F + [H][H] → O=C1CCC(Cl)CC1 + FC(F)F; broken C-C in O=C1CCC(Cl)CC1C(F)(F)F 372.5, H-H in [H][H] 435.4; formed C-H in O=C1CCC(Cl)CC1 386.3, C-H in FC(F)F 446.1; ΔH 807.9 - 832.4 = -24.5 kJ/mol

O=C1NC(=O)C(C(=O)O)N1 + N → NC1NC(=O)NC1=O + O=CO; broken C-C in O=C1NC(=O)C(C(=O)O)N1 313.3, N-H in N 448.6; formed C-N in NC1NC(=O)NC1=O 311.4, C-H in O=CO 411.6; ΔH 761.9 - 723.0 = 38.9 kJ/mol

CC(=O)NCC(C)N + C → CNC(C)=O + CC(C)N; broken N-C in CC(=O)NCC(C)N 410.5, C-H in C 438.0; formed N-C in CNC(C)=O 394.4, C-H in CC(C)N 427.9; ΔH 848.5 - 822.3 = 26.2 kJ/mol